# Computed conformers of CC(C)(C)c1cnc(/N=C\NCc2cccc(C(F)F)n2)nc1 (gas phase, atoms numbered as in the SMILES, hydrogens last, from a machine-learned potential, ±0.004 eV)

| conformer | shape | ΔE (eV) |
| --- | --- | --- |
| 1 | C1-C2-C5-C6 0°; N7-C8-N9-C10 -2°; N9-C10-N11-C12 174°; C10-N11-C12-C13 -99°; N11-C12-C13-C14 10°; hydrogen bond N11-H···N7 1.91 Å | 0.000 |
| 2 | C1-C2-C5-C6 1°; N7-C8-N9-C10 1°; N9-C10-N11-C12 173°; C10-N11-C12-C13 -96°; N11-C12-C13-C14 9°; hydrogen bond N11-H···N7 1.90 Å | 0.001 |
| 3 | C1-C2-C5-C6 -1°; N7-C8-N9-C10 -179°; N9-C10-N11-C12 -175°; C10-N11-C12-C13 98°; N11-C12-C13-C14 -11°; hydrogen bond N11-H···N22 1.91 Å | 0.013 |
| 4 | C1-C2-C5-C6 -178°; N7-C8-N9-C10 -177°; N9-C10-N11-C12 -177°; C10-N11-C12-C13 110°; N11-C12-C13-C14 -117°; hydrogen bond N11-H···N22 1.92 Å | 0.050 |
| 5 | C1-C2-C5-C6 2°; N7-C8-N9-C10 3°; N9-C10-N11-C12 171°; C10-N11-C12-C13 -105°; N11-C12-C13-C14 106°; hydrogen bond N11-H···N7 1.91 Å | 0.050 |